# Enthalpies of isomers, computed (gas phase, 298.15 K, ±1.4 kJ/mol)

## C10H16N2O

isomer: ΔH relative to the lowest isomer listed (kJ/mol)
- CN(C)COc1cccc(CN)c1: 111.3
- CCc1ncc(C(C)C)nc1OC: 35.8
- Cc1ccc([C@](N)(O)CCN)cc1: 0.0

## C15H16N4O2

- C=Cc1c(N)ncc(/C=N\c2ccn(CC)c2)c1C(=O)O: 25.0
- C=Cc1c(N)ncc(/C=N/c2ccn(CC)c2)c1C(=O)O: 0.0

## C13H18N6S

- C#C[C@]1(/N=N/c2c[nH]c(N)c2C=C)CSC[C@@H](NN)C1: 2.5
- C#C[C@]1(/N=N/c2c[nH]c(N)c2C=C)CSC[C@H](NN)C1: 0.0

## C11H11NO

- C(/C=C/[C@H]1CO1)=C\c1ccncc1: 203.8
- C=C/N=C/C=C/Oc1ccccc1: 164.5
- N#CC/C=C/COc1ccccc1: 102.2
- CO/C=C/Cc1ccc(C#N)cc1: 96.8
- CC(=O)/C=C/C=N/c1ccccc1: 69.8
- Cc1ccc(/C=C/C=N/C=O)cc1: 59.0
- N#CC[C@H](O)/C=C/c1ccccc1: 55.6
- NC(=O)/C=C/C=C/c1ccccc1: 0.0

## C13H25N3O2SSi

- C[Si](C)(CC(N)=O)N1C[C@H]2SCC[C@@]23NCOCC[C@H]13: 98.0
- C[Si](C)(CC(N)=O)N1C[C@H]2SCC[C@@]23NCOCC[C@@H]13: 46.0
- C[Si](C)(CC(N)=O)N1C[C@H]2SCC[C@]23NCOCC[C@@H]13: 3.4
- C[Si](C)(CC(N)=O)N1C[C@H]2SCC[C@]23NCOCC[C@H]13: 0.0

## C18H21BrN4O

- CC(=O)N[C@H]1[C@H](CCc2cccc3nccnc23)[C@@]2(Br)NCC[C@H]12: 96.6
- CC(=O)N[C@H]1[C@H](CCc2cccc3nccnc23)[C@]2(Br)NCC[C@H]12: 0.6
- CC(=O)N[C@H]1[C@H]2CCN[C@@]2(Br)[C@@H]1CCc1cccc2nccnc12: 0.0

## C12H19ClN4O4S

- CS(=O)(=O)CCO[C@]1(Cl)c2[nH]ncc2NCCC[C@H]1/C=N/O: 5.8
- CS(=O)(=O)CCO[C@]1(Cl)c2[nH]ncc2NCCC[C@H]1/C=N\O: 1.8
- CS(=O)(=O)CCO[C@]1(Cl)c2[nH]ncc2NCCC[C@@H]1/C=N/O: 0.2
- CS(=O)(=O)CCO[C@]1(Cl)c2[nH]ncc2NCCC[C@@H]1/C=N\O: 0.0

## C8H10F2O2

- C=C/C=C(/C(=O)COC)C(F)F: 190.1
- O=C1[C@H](C(F)F)CC[C@H]1[C@@H]1CO1: 124.5
- OC[C@H](Cc1ccco1)C(F)F: 78.0
- CC(=O)[C@H]1CC[C@H](C(F)F)C1=O: 0.0